Vibrations, calculated (gas phase, harmonic)

Cc1cc(C(F)(F)F)c2cccc(/N=C/c3ncc[nH]3)c2c1, C16H12F3N3

Vibrational wavenumbers, cm⁻¹: 29, 43, 45, 59, 88, 98, 121, 135, 141, 179, 194, 232, 243, 270, 298, 334, 341, 362, 390, 436, 461, 501, 516, 521, 559, 587, 603, 609, 614, 620, 659, 701, 716, 729, 744, 760, 764, 812, 840, 866, 880, 895, 901, 915, 932, 941, 951, 988, 992, 998, 1027, 1068, 1086, 1098, 1108, 1134, 1171, 1178, 1186, 1199, 1215, 1231, 1242, 1279, 1307, 1325, 1338, 1364, 1403, 1417, 1425, 1445, 1462, 1475, 1486, 1492, 1499, 1508, 1551, 1576, 1625, 1648, 1678, 1680, 3039, 3093, 3104, 3131, 3186, 3198, 3201, 3202, 3232, 3264, 3288, 3656
Zero-point energy: 664.7 kJ/mol
Entropy at 298.15 K (vibrations below 60 cm^-1 counted as 60): 578.6 J/(mol K)
Rotational constants (GHz): 0.665, 0.127, 0.110

Cc1cc(C(F)(F)F)c2cccc(/N=C\c3ncc[nH]3)c2c1, C16H12F3N3

Vibrational wavenumbers, cm⁻¹: 16, 30, 54, 58, 86, 98, 122, 126, 158, 177, 204, 227, 236, 280, 295, 335, 361, 365, 435, 454, 487, 512, 521, 532, 536, 581, 603, 608, 621, 628, 650, 706, 714, 728, 738, 763, 773, 804, 846, 864, 871, 884, 899, 917, 931, 942, 947, 977, 985, 988, 1028, 1069, 1083, 1097, 1120, 1134, 1171, 1186, 1187, 1200, 1215, 1227, 1241, 1267, 1313, 1337, 1357, 1364, 1402, 1418, 1421, 1445, 1461, 1468, 1475, 1492, 1493, 1506, 1550, 1561, 1627, 1644, 1679, 1693, 3039, 3104, 3133, 3152, 3188, 3194, 3202, 3202, 3232, 3262, 3286, 3628
Zero-point energy: 665.3 kJ/mol
Entropy at 298.15 K (vibrations below 60 cm^-1 counted as 60): 574.7 J/(mol K)
Rotational constants (GHz): 0.477, 0.181, 0.167

OCc1ccc(C2CC2)cc1, C10H12O

Vibrational wavenumbers, cm⁻¹: 26, 57, 97, 163, 190, 263, 296, 370, 375, 412, 439, 521, 582, 648, 700, 747, 793, 823, 831, 850, 852, 927, 928, 964, 986, 989, 1036, 1052, 1058, 1072, 1075, 1131, 1134, 1199, 1203, 1207, 1207, 1246, 1249, 1320, 1336, 1373, 1408, 1424, 1457, 1476, 1515, 1517, 1559, 1622, 1666, 3022, 3091, 3145, 3149, 3165, 3169, 3174, 3183, 3192, 3232, 3245, 3835
Zero-point energy: 514.2 kJ/mol
Entropy at 298.15 K (vibrations below 60 cm^-1 counted as 60): 416.9 J/(mol K)
Rotational constants (GHz): 3.623, 0.530, 0.494

N#C/C=C/C=N\c1cccs1, C8H6N2S

Vibrational wavenumbers, cm⁻¹: 38, 60, 114, 141, 182, 235, 283, 318, 415, 476, 532, 545, 552, 597, 649, 706, 750, 784, 834, 844, 869, 914, 952, 1003, 1012, 1063, 1099, 1146, 1176, 1260, 1272, 1320, 1382, 1419, 1462, 1549, 1626, 1657, 2272, 3124, 3184, 3204, 3215, 3228, 3256
Zero-point energy: 315.3 kJ/mol
Entropy at 298.15 K (vibrations below 60 cm^-1 counted as 60): 420.1 J/(mol K)
Rotational constants (GHz): 2.242, 0.445, 0.392

O/N=C/[C@@H]1CCCCCNC1, C8H16N2O

Vibrational wavenumbers, cm⁻¹: 62, 66, 131, 170, 214, 226, 236, 298, 338, 340, 386, 400, 438, 446, 492, 536, 614, 762, 785, 810, 838, 869, 875, 951, 955, 962, 984, 1021, 1035, 1047, 1121, 1126, 1149, 1168, 1185, 1201, 1244, 1269, 1286, 1290, 1298, 1319, 1339, 1346, 1368, 1377, 1396, 1400, 1406, 1432, 1443, 1478, 1486, 1492, 1493, 1502, 1505, 1516, 1703, 2952, 2959, 3011, 3029, 3032, 3044, 3048, 3058, 3060, 3076, 3079, 3083, 3093, 3100, 3560, 3849
Zero-point energy: 637.9 kJ/mol
Entropy at 298.15 K (vibrations below 60 cm^-1 counted as 60): 432.0 J/(mol K)
Rotational constants (GHz): 1.953, 0.601, 0.526

CN(C)COC(=O)NCC(C)(C)C, C9H20N2O2

Vibrational wavenumbers, cm⁻¹: 30, 33, 55, 66, 76, 112, 204, 219, 230, 240, 252, 264, 271, 274, 294, 319, 353, 377, 399, 407, 448, 464, 475, 551, 645, 691, 758, 787, 855, 876, 914, 938, 954, 956, 961, 991, 1054, 1063, 1078, 1090, 1100, 1125, 1160, 1192, 1237, 1253, 1260, 1269, 1297, 1345, 1353, 1383, 1392, 1402, 1405, 1412, 1434, 1447, 1468, 1479, 1485, 1486, 1492, 1494, 1500, 1507, 1512, 1514, 1515, 1525, 1530, 1564, 1780, 2976, 2986, 3022, 3025, 3032, 3038, 3080, 3084, 3096, 3098, 3100, 3102, 3105, 3109, 3113, 3116, 3124, 3142, 3169, 3662
Zero-point energy: 774.7 kJ/mol
Entropy at 298.15 K (vibrations below 60 cm^-1 counted as 60): 524.2 J/(mol K)
Rotational constants (GHz): 2.027, 0.323, 0.315